## Conformers (calculated, isolated molecules, atoms numbered as in the SMILES, hydrogens last, ±0.4 kJ/mol)

### CN(C)[C@H]1CC[C@@H](C(F)F)C1=O

{"conformer": "1", "shape": "C1-N2-C4-C5 -73°; C6-C7-C8-F9 52°", "relative_energy_kj_per_mol": 0.00}
{"conformer": "2", "shape": "C1-N2-C4-C5 171°; C6-C7-C8-F9 48°", "relative_energy_kj_per_mol": 1.37}
{"conformer": "3", "shape": "C1-N2-C4-C5 53°; C6-C7-C8-F9 -66°", "relative_energy_kj_per_mol": 3.00}
{"conformer": "4", "shape": "C1-N2-C4-C5 54°; C6-C7-C8-F9 -179°", "relative_energy_kj_per_mol": 4.77}
{"conformer": "5", "shape": "C1-N2-C4-C5 -55°; C6-C7-C8-F9 -65°", "relative_energy_kj_per_mol": 8.82}

### CN(C)[C@]1([N+](=O)[O-])CC[C@H](CN[C@H]2CCCOC2)[C@@H](O)C1

{"conformer": "1", "shape": "C1-N2-C4-N5 61°; N2-C4-N5-O6 -93°; C9-C10-C11-N12 179°; C10-C11-N12-C13 -175°; C11-N12-C13-C14 161°; N2 on C4 equatorial; N5 on C4 axial; C11 on C10 axial; O20 on C19 axial; N12 on C13 equatorial", "relative_energy_kj_per_mol": 0.00}
{"conformer": "2", "shape": "C1-N2-C4-N5 71°; N2-C4-N5-O6 -80°; C9-C10-C11-N12 67°; C10-C11-N12-C13 -165°; C11-N12-C13-C14 178°; N2 on C4 axial; N5 on C4 equatorial; C11 on C10 equatorial; O20 on C19 equatorial; N12 on C13 equatorial", "relative_energy_kj_per_mol": 0.35}
{"conformer": "3", "shape": "C1-N2-C4-N5 64°; N2-C4-N5-O6 84°; C9-C10-C11-N12 172°; C10-C11-N12-C13 178°; C11-N12-C13-C14 160°; hydrogen bond O20-H···N12 1.90 Å", "relative_energy_kj_per_mol": 2.56}
{"conformer": "4", "shape": "C1-N2-C4-N5 -62°; N2-C4-N5-O6 88°; C9-C10-C11-N12 51°; C10-C11-N12-C13 65°; C11-N12-C13-C14 53°; hydrogen bond O20-H···O6 2.16 Å", "relative_energy_kj_per_mol": 24.38}
{"conformer": "5", "shape": "C1-N2-C4-N5 67°; N2-C4-N5-O6 -86°; C9-C10-C11-N12 164°; C10-C11-N12-C13 -89°; C11-N12-C13-C14 65°; hydrogen bond N12-H···O20 2.17 Å", "relative_energy_kj_per_mol": 25.92}